Enthalpies of isomers (computed, gas phase, 298.15 K)

C10H19NS (±0.2 kcal/mol):

isomer	relative enthalpy (kcal/mol)
C1CCS[C@H]2CNCC[C@@H]2CC1	0.0
C1CCS[C@H]2CNCC[C@H]2CC1	0.5

C15H30N2 (±0.3 kcal/mol):

isomer	relative enthalpy (kcal/mol)
CNCC(C)(C)[C@H]1CCN[C@H]2CCCCC[C@@H]12	0.0
CNCC(C)(C)[C@H]1CCN[C@@H]2CCCCC[C@@H]21	0.7
CNCC(C)(C)[C@H]1CCN[C@H]2CCCCC[C@H]12	1.3
CNCC(C)(C)[C@H]1CCN[C@@H]2CCCCC[C@H]21	3.7

C6H12N2O2S (±0.2 kcal/mol):

isomer	relative enthalpy (kcal/mol)
C/N=C(/C[S@](C)=O)NC(C)=O	0.0
C/N=C(\C[S@](C)=O)NC(C)=O	1.7

C13H22BrN3O4S2 (±0.3 kcal/mol):

isomer	relative enthalpy (kcal/mol)
CO[C@H]1Cc2scnc2[C@H](CCO)[C@](Br)(N(C)C)[C@@H]1S(N)(=O)=O	0.0
CO[C@H]1Cc2scnc2[C@H](CCO)[C@@](Br)(N(C)C)[C@@H]1S(N)(=O)=O	1.2
CO[C@H]1Cc2scnc2[C@H](CCO)[C@](Br)(N(C)C)[C@H]1S(N)(=O)=O	1.5

C9H7N3O5 (±0.3 kcal/mol):

isomer	relative enthalpy (kcal/mol)
O=C1N[C@H](c2ccc([N+](=O)[O-])cc2)[C@H]1[N+](=O)[O-]	0.0
O=C1N[C@H](c2ccc([N+](=O)[O-])cc2)[C@@H]1[N+](=O)[O-]	0.9

C4H5N3O4 (±0.2 kcal/mol):

isomer	relative enthalpy (kcal/mol)
NC(=O)[C@H]1NC(=O)[C@@H]1[N+](=O)[O-]	0.0
NC(=O)[C@H]1NC(=O)[C@H]1[N+](=O)[O-]	0.6

C4H4BrN (±0.16 kcal/mol):

isomer	relative enthalpy (kcal/mol)
C#C/C=N\CBr	0.0
C#C/C=N/CBr	0.3

C7H13NSi (±0.19 kcal/mol):

isomer	relative enthalpy (kcal/mol)
C#C[C@H]1C[N@@]1[Si](C)(C)C	0.0
C#C[C@H]1C[N@]1[Si](C)(C)C	0.4